Proton affinities of O=Cc1nnn[nH]1 (computed, gas phase, 298.15 K, ±0.019 eV)

ion formed: atom | proton affinity (eV)
- O=Cc1n[nH+]n[nH]1: N | 8.471
- O=Cc1[nH]nn[nH+]1: N | 8.387
- O=Cc1nn[nH+][nH]1: N | 7.802
- [OH+]=Cc1nnn[nH]1: O | 7.464